Relaxed molecules, calculated positions (Å). Atoms in no particular order

atom,x (Å),y (Å),z (Å)
C1,1.599,3.539,-0.966
H2,-2.054,-3.848,0.254
C3,0.118,-0.032,0.342
H4,2.683,3.561,-0.866
H5,-0.916,-0.654,-1.402
O6,-2.221,-2.907,-1.530
C7,0.251,-0.659,1.576
N8,-0.645,-0.837,-0.451
C9,-1.004,-1.960,0.237
H10,-0.564,-2.609,2.286
H11,1.351,3.697,-2.013
C12,-0.456,-1.873,1.508
C13,0.629,1.206,-0.114
H14,0.800,-0.264,2.411
C15,-1.817,-2.982,-0.383
C16,1.067,2.264,-0.503
H17,1.184,4.363,-0.388

Bonds of each atom but hydrogen, with their lengths:
C1: H4 1.089, H11 1.088, C16 1.457, H17 1.089
C3: C7 1.391, N8 1.363, C13 1.415
O6: C15 1.218
C7: C3 1.391, C12 1.407, H14 1.075
N8: C3 1.363, H5 1.006, C9 1.365
C9: N8 1.365, C12 1.387, C15 1.446
C12: C7 1.407, C9 1.387, H10 1.076
C13: C3 1.415, C16 1.209
C15: H2 1.101, O6 1.218, C9 1.446
C16: C1 1.457, C13 1.209

Double bond: O6=C15
Triple bond: C13#C16
Aromatic bonds: C3:C7, C3:N8, C7:C12, N8:C9, C9:C12

SMILES: CC#Cc1ccc(C=O)[nH]1

Atoms in the order of the SMILES: C1, C16, C13, C3, C7, C12, C9, C15, O6, N8

---

atom,x (Å),y (Å),z (Å)
O1,1.294,-1.541,1.423
H2,-2.613,-0.795,1.124
H3,0.762,1.282,-1.907
F4,-1.872,-2.002,-1.157
C5,-0.914,0.438,1.012
H6,-0.878,0.589,2.083
C7,1.566,0.792,0.710
C8,-1.874,-0.327,0.488
C9,-1.981,-0.608,-0.972
H10,-0.956,-0.130,-2.854
C11,1.981,-0.662,0.547
C12,0.147,1.120,0.204
H13,1.856,-0.977,-0.493
C14,-0.926,0.055,-1.789
H15,0.391,-1.629,1.109
H16,3.035,-0.761,0.797
H17,1.643,1.061,1.765
H18,-2.976,-0.356,-1.344
H19,2.276,1.418,0.162
C20,0.020,0.831,-1.258
H21,0.020,2.200,0.348

Bonds of each atom but hydrogen, with their lengths:
O1: C11 1.418, H15 0.960
F4: C9 1.410
C5: H6 1.082, C8 1.335, C12 1.498
C7: C11 1.521, C12 1.542, H17 1.091, H19 1.094
C8: H2 1.081, C5 1.335, C9 1.491
C9: F4 1.410, C8 1.491, C14 1.490, H18 1.092
C11: O1 1.418, C7 1.521, H13 1.094, H16 1.088
C12: C5 1.498, C7 1.542, C20 1.496, H21 1.097
C14: C9 1.490, H10 1.081, C20 1.334
C20: H3 1.084, C12 1.496, C14 1.334

Double bonds: C5=C8, C14=C20

SMILES: OCC[C@@H]1C=C[C@H](F)C=C1

Atoms in the order of the SMILES: O1, C11, C7, C12, C5, C8, C9, F4, C14, C20